Enthalpies of isomers, computed (isolated molecules, 298.15 K):

**C6H8ClFO (±0.8 kJ/mol)**

| isomer | relative enthalpy (kJ/mol) |
| --- | --- |
| C=C[C@H](CF)O/C=C\Cl | 0 |
| C=C[C@H](CF)O/C=C/Cl | 6 |

**C11H13NO2 (±3 kJ/mol)**

| isomer | relative enthalpy (kJ/mol) |
| --- | --- |
| C/N=C(\Cc1ccc(C)cc1)C(=O)O | 0 |
| C/N=C(\CCc1ccccc1)C(=O)O | 2 |
| C/N=C(/COC(C)=O)c1ccccc1 | 46 |
| COC[C@H](C#N)COc1ccccc1 | 140 |